# Computed isomers (isolated molecules, 298.15 K)

## C7H8F2O3 (±0.5 kcal/mol)

{"isomer": "O=C(O)C/C=C/C(=O)CC(F)F", "enthalpy_above_the_lowest_of_these_kcal_per_mol": 0.0}
{"isomer": "C=CCC(=O)OC(=O)CC(F)F", "enthalpy_above_the_lowest_of_these_kcal_per_mol": 5.2}
{"isomer": "O=C[C@H](/C=C/CC(=O)O)C(F)F", "enthalpy_above_the_lowest_of_these_kcal_per_mol": 8.7}
{"isomer": "COC(=O)/C=C/C(=O)CC(F)F", "enthalpy_above_the_lowest_of_these_kcal_per_mol": 11.4}
{"isomer": "CC(=O)C(=O)CCC(=O)C(F)F", "enthalpy_above_the_lowest_of_these_kcal_per_mol": 11.7}
{"isomer": "C=C(CO/C=C/C(=O)O)C(F)F", "enthalpy_above_the_lowest_of_these_kcal_per_mol": 21.1}
{"isomer": "CC(=O)C(=O)/C=C/[C@H](O)C(F)F", "enthalpy_above_the_lowest_of_these_kcal_per_mol": 21.8}
{"isomer": "C=C[C@H](O/C=C/C(=O)O)C(F)F", "enthalpy_above_the_lowest_of_these_kcal_per_mol": 22.0}
{"isomer": "C=C(CO/C=C/C(F)F)C(=O)O", "enthalpy_above_the_lowest_of_these_kcal_per_mol": 22.3}
{"isomer": "C=CO[C@H](/C=C/C(F)F)C(=O)O", "enthalpy_above_the_lowest_of_these_kcal_per_mol": 28.0}
{"isomer": "O=C(/C=C/[C@H]1CO1)OCC(F)F", "enthalpy_above_the_lowest_of_these_kcal_per_mol": 38.3}

## C14H18N6S (±0.9 kcal/mol)

{"isomer": "CN(c1ncns1)C1(/N=C/c2cncnc2)CCCCC1", "enthalpy_above_the_lowest_of_these_kcal_per_mol": 0.0}
{"isomer": "c1cnc(C[C@]2(CCCc3cnncn3)CCCS2)nn1", "enthalpy_above_the_lowest_of_these_kcal_per_mol": 36.1}

## C11H21N3O3 (±0.3 kcal/mol)

{"isomer": "CC[C@]1(/C=N/O)CNC[C@@H](C(=O)OC)C[C@H]1N", "enthalpy_above_the_lowest_of_these_kcal_per_mol": 0.0}
{"isomer": "CC[C@]1(/C=N/O)CNC[C@H](C(=O)OC)C[C@@H]1N", "enthalpy_above_the_lowest_of_these_kcal_per_mol": 0.0}
{"isomer": "CC[C@]1(/C=N/O)CNC[C@H](C(=O)OC)C[C@H]1N", "enthalpy_above_the_lowest_of_these_kcal_per_mol": 1.1}
{"isomer": "CC[C@]1(/C=N/O)CNC[C@@H](C(=O)OC)C[C@@H]1N", "enthalpy_above_the_lowest_of_these_kcal_per_mol": 1.5}

## C8H12ClFO (±0.2 kcal/mol)

{"isomer": "C=C[C@H](CF)OC/C=C/CCl", "enthalpy_above_the_lowest_of_these_kcal_per_mol": 0.0}
{"isomer": "C=C[C@H](CF)OC/C=C\\CCl", "enthalpy_above_the_lowest_of_these_kcal_per_mol": 0.7}

## C10H9F3S (±0.2 kcal/mol)

{"isomer": "FC(F)(F)c1ccc(/C=C/CS)cc1", "enthalpy_above_the_lowest_of_these_kcal_per_mol": 0.0}
{"isomer": "FC(F)(F)c1ccc(/C=C\\CS)cc1", "enthalpy_above_the_lowest_of_these_kcal_per_mol": 2.1}

## C17H27NO2 (±0.9 kcal/mol)

{"isomer": "CC(C)(C)[C@]1([C@@H](O)c2ccccc2)CNCC[C@@H](O)C1", "enthalpy_above_the_lowest_of_these_kcal_per_mol": 0.0}
{"isomer": "CO[C@H](Cc1cccnc1C)C[C@H]1CCCC[C@H]1OC", "enthalpy_above_the_lowest_of_these_kcal_per_mol": 1.9}

## C2H3Br2F (±0.2 kcal/mol)

{"isomer": "F[C@H](Br)CBr", "enthalpy_above_the_lowest_of_these_kcal_per_mol": 0.0}
{"isomer": "FCC(Br)Br", "enthalpy_above_the_lowest_of_these_kcal_per_mol": 4.1}

## C16H16ClN3O3 (±0.3 kcal/mol)

{"isomer": "O=C[C@H]1CCC[C@@H](C(=O)Oc2cc3nncnc3cc2Cl)CC1", "enthalpy_above_the_lowest_of_these_kcal_per_mol": 0.0}
{"isomer": "O=C[C@H]1CCC[C@H](C(=O)Oc2cc3nncnc3cc2Cl)CC1", "enthalpy_above_the_lowest_of_these_kcal_per_mol": 0.3}